Computed conformers of C[Si](C)(C)/C=C/C=C\C=C\Cc1ccccc1 (gas phase, atoms numbered as in the SMILES, hydrogens last, ±0.4 kJ/mol)

conformer,shape,energy above the lowest (kJ/mol)
1,C1-Si2-C5-C6 -114°; C5-C6-C7-C8 -178°; C7-C8-C9-C10 180°; C9-C10-C11-C12 1°; C10-C11-C12-C13 85°,0.0
2,C1-Si2-C5-C6 0°; C5-C6-C7-C8 179°; C7-C8-C9-C10 179°; C9-C10-C11-C12 118°; C10-C11-C12-C13 -50°,2.6
3,C1-Si2-C5-C6 0°; C5-C6-C7-C8 -180°; C7-C8-C9-C10 179°; C9-C10-C11-C12 -122°; C10-C11-C12-C13 54°,2.6
4,C1-Si2-C5-C6 0°; C5-C6-C7-C8 179°; C7-C8-C9-C10 -179°; C9-C10-C11-C12 -121°; C10-C11-C12-C13 -116°,2.6
5,C1-Si2-C5-C6 1°; C5-C6-C7-C8 180°; C7-C8-C9-C10 -180°; C9-C10-C11-C12 -114°; C10-C11-C12-C13 154°,8.9